A relaxed molecule: calculated positions (Å); atoms in no particular order

21
C7H13F
C -0.040 -0.133 -2.087
H 0.989 -0.296 -2.361
F -0.840 -0.095 -3.176
H 0.589 2.130 0.480
C -0.524 0.018 -0.859
H 0.967 1.274 1.979
C 1.850 -0.263 -0.024
H -2.524 0.248 -1.599
H 2.232 0.537 -0.659
H -1.063 -1.018 1.655
H 1.984 -1.212 -0.543
H -2.426 -0.550 -0.031
H -2.184 1.186 -0.148
H 0.616 -1.223 2.143
H -0.710 1.481 1.486
H 2.458 -0.289 0.880
C -0.051 -1.169 1.282
C -1.996 0.238 -0.650
C 0.389 -0.031 0.354
H -0.016 -2.128 0.762
C 0.298 1.296 1.118

Bonds of each atom but hydrogen, with their lengths:
C1: H2 1.077, F3 1.352, C5 1.329
F3: C1 1.352
C5: C1 1.329, C18 1.503, C19 1.519
C7: H9 1.090, H11 1.090, H16 1.090, C19 1.527
C17: H10 1.089, H14 1.090, C19 1.533, H20 1.091
C18: C5 1.503, H8 1.086, H12 1.090, H13 1.089
C19: C5 1.519, C7 1.527, C17 1.533, C21 1.534
C21: H4 1.090, H6 1.091, H15 1.089, C19 1.534

Double bond: C1=C5

C5=C1 E: C19 and F3 on opposite sides

SMILES: C/C(=C\F)C(C)(C)C

Atoms in the order of the SMILES: C18, C5, C1, F3, C19, C7, C17, C21